# Vibrations, calculated (gas phase, harmonic)

## C#CC[C@H]1O[C@H]1Cl, C5H5ClO

Frequencies (harmonic, cm-1): 45, 136, 210, 319, 330, 414, 458, 526, 651, 665, 733, 835, 877, 966, 976, 1072, 1122, 1159, 1243, 1287, 1318, 1349, 1478, 1479, 2182, 3064, 3117, 3146, 3188, 3464
Zero-point energy: 226.1 kJ/mol
Entropy at 298.15 K (vibrations below 60 cm^-1 counted as 60): 354.1 J/(mol K)
Rotational constants (GHz): 3.614, 1.442, 1.144

## C#CC[C@H]1O[C@H]1F, C5H5FO

Frequencies (harmonic, cm-1): 54, 139, 231, 327, 343, 473, 520, 606, 650, 665, 821, 854, 951, 970, 1079, 1099, 1164, 1178, 1247, 1292, 1332, 1392, 1482, 1506, 2181, 3064, 3120, 3156, 3190, 3463
Zero-point energy: 230.6 kJ/mol
Entropy at 298.15 K (vibrations below 60 cm^-1 counted as 60): 344.6 J/(mol K)
Rotational constants (GHz): 5.776, 1.633, 1.433

## C#CC[C@H]1O[C@@H]1F, C5H5FO

Frequencies (harmonic, cm-1): 63, 122, 268, 289, 326, 438, 505, 565, 655, 666, 845, 860, 964, 998, 1069, 1122, 1158, 1178, 1235, 1281, 1335, 1371, 1484, 1517, 2182, 3056, 3100, 3164, 3177, 3463
Zero-point energy: 230.0 kJ/mol
Entropy at 298.15 K (vibrations below 60 cm^-1 counted as 60): 346.8 J/(mol K)
Rotational constants (GHz): 6.138, 1.471, 1.250

## C#CC[C@H]1O[C@H]1N(C)C, C7H11NO

Frequencies (harmonic, cm-1): 55, 72, 130, 170, 236, 247, 260, 325, 347, 370, 379, 479, 554, 586, 645, 655, 832, 854, 909, 962, 979, 1053, 1068, 1078, 1124, 1130, 1170, 1202, 1238, 1255, 1281, 1322, 1338, 1396, 1442, 1466, 1475, 1495, 1504, 1504, 1512, 1524, 2175, 2953, 2956, 3031, 3060, 3084, 3090, 3117, 3133, 3140, 3143, 3463
Zero-point energy: 442.4 kJ/mol
Entropy at 298.15 K (vibrations below 60 cm^-1 counted as 60): 406.8 J/(mol K)
Rotational constants (GHz): 2.657, 1.134, 0.882

## C#CC[C@H]1O[C@@H]1N(C)C, C7H11NO

Frequencies (harmonic, cm-1): 48, 70, 118, 184, 203, 245, 253, 298, 334, 393, 425, 474, 519, 588, 648, 657, 739, 842, 914, 963, 979, 1062, 1075, 1110, 1120, 1131, 1151, 1189, 1229, 1254, 1281, 1326, 1355, 1395, 1443, 1470, 1481, 1494, 1505, 1515, 1522, 1545, 2178, 2990, 2996, 3053, 3087, 3098, 3098, 3128, 3136, 3144, 3152, 3464
Zero-point energy: 443.0 kJ/mol
Entropy at 298.15 K (vibrations below 60 cm^-1 counted as 60): 409.7 J/(mol K)
Rotational constants (GHz): 3.294, 0.859, 0.788

## C#CC[C@H]1O[C@H]1OC, C6H8O2

Frequencies (harmonic, cm-1): 45, 95, 134, 177, 191, 297, 329, 384, 475, 571, 589, 644, 659, 813, 856, 938, 967, 1025, 1072, 1118, 1143, 1182, 1195, 1242, 1254, 1304, 1330, 1397, 1474, 1478, 1502, 1517, 1524, 2179, 3022, 3062, 3096, 3116, 3122, 3146, 3161, 3465
Zero-point energy: 336.7 kJ/mol
Entropy at 298.15 K (vibrations below 60 cm^-1 counted as 60): 382.3 J/(mol K)
Rotational constants (GHz): 4.163, 1.196, 1.025